Computed positions (Å), relaxed molecules. Atoms in no particular order

atom x y z
C1 3.169 0.552 -0.631
H2 -1.152 -0.448 -1.004
H3 3.975 1.008 -0.054
C4 -1.024 -0.530 1.190
O5 -2.525 -1.878 -0.254
H6 -1.005 -3.202 0.432
H7 1.936 2.288 -1.244
C8 -1.865 0.653 1.561
H9 -1.147 -1.312 1.943
H10 -3.390 2.028 1.131
S11 0.759 -0.135 1.311
H12 0.014 1.841 0.118
C13 -1.326 -1.110 -0.161
C14 -1.265 -2.547 -0.391
C15 0.865 1.173 0.151
H16 -1.053 -2.921 -1.384
H17 -1.650 1.087 2.530
N18 4.025 0.186 -3.080
C19 -2.819 1.176 0.793
C20 3.654 0.342 -1.996
H21 2.958 -0.419 -0.179
H22 -3.074 0.758 -0.171
C23 1.938 1.413 -0.609

Bonds of each atom but hydrogen, with their lengths:
C1: H3 1.091, C20 1.464, H21 1.092, C23 1.502
C4: C8 1.498, H9 1.093, S11 1.830, C13 1.501
O5: C13 1.427, C14 1.433
C8: C4 1.498, H17 1.083, C19 1.332
S11: C4 1.830, C15 1.751
C13: H2 1.086, C4 1.501, O5 1.427, C14 1.457
C14: O5 1.433, H6 1.083, C13 1.457, H16 1.082
C15: S11 1.751, H12 1.082, C23 1.337
N18: C20 1.156
C19: C8 1.332, H10 1.080, H22 1.081
C20: C1 1.464, N18 1.156
C23: C1 1.502, H7 1.081, C15 1.337

Double bonds: C8=C19, C15=C23
Triple bond: N18#C20

SMILES: C=C[C@H](S/C=C\CC#N)[C@H]1CO1

Atoms in the order of the SMILES: C19, C8, C4, S11, C15, C23, C1, C20, N18, C13, C14, O5

atom x y z
H1 2.229 1.020 0.664
H2 -0.492 1.311 -1.602
H3 -1.697 0.096 -2.037
H4 -1.754 0.865 -0.450
C5 0.520 -0.264 1.745
O6 1.721 0.654 -0.064
C7 -0.188 -0.615 -0.654
C8 0.687 -0.092 0.431
Cl9 -0.789 -1.170 2.412
H10 1.185 0.158 2.484
H11 0.457 -1.011 -1.438
H12 -0.790 -1.433 -0.266
C13 -1.087 0.483 -1.222

Bonds of each atom but hydrogen, with their lengths:
C5: C8 1.336, Cl9 1.726, H10 1.080
O6: H1 0.960, C8 1.368
C7: C8 1.489, H11 1.090, H12 1.087, C13 1.529
C8: C5 1.336, O6 1.368, C7 1.489
Cl9: C5 1.726
C13: H2 1.088, H3 1.089, H4 1.089, C7 1.529

Double bond: C5=C8

SMILES: CC/C(O)=C\Cl

Atoms in the order of the SMILES: C13, C7, C8, O6, C5, Cl9